## Conformers of O=C(/C=C(\O)S)CB(O)O (computed, isolated molecules, atoms numbered as in the SMILES, hydrogens last, machine-learned potential, ±0.004 eV)

conformer	shape	relative energy (eV)
1	O1-C2-C3-C4 0°; C3-C4-O5-H12 0°; C3-C4-S6-H13 -180°; O1-C2-C7-B8 46°; C2-C7-B8-O9 152°; hydrogen bond O5-H···O1 1.57 Å; hydrogen bond O10-H···O1 1.94 Å	0.000
2	O1-C2-C3-C4 0°; C3-C4-O5-H12 0°; C3-C4-S6-H13 -180°; O1-C2-C7-B8 50°; C2-C7-B8-O9 151°; hydrogen bond O5-H···O1 1.57 Å; hydrogen bond O10-H···O1 1.96 Å	0.128
3	O1-C2-C3-C4 0°; C3-C4-O5-H12 1°; C3-C4-S6-H13 180°; O1-C2-C7-B8 103°; C2-C7-B8-O9 20°; hydrogen bond O5-H···O1 1.55 Å	0.157